## Bond strengths (calculated, isolated molecules, 298.15 K, ±0.6 kcal/mol)

### CNC(=O)OCCc1ccccc1

bond: radicals formed, bond dissociation enthalpy (kcal/mol)
C-N: [CH3] (methyl radical) + [NH]C(=O)OCCc1ccccc1, 94.9
C-N: C[NH] + O=[C]OCCc1ccccc1, 101.6
C-O: CN[C]=O + [O]CCc1ccccc1, 99.6
C-O: CNC([O])=O + [CH2]Cc1ccccc1, 90.4
C-C: [CH2]OC(=O)NC + [CH2]c1ccccc1 (benzyl radical), 77.8
C-C: [CH2]COC(=O)NC + [c]1ccccc1 (phenyl radical), 104.2
C-H: [CH2]NC(=O)OCCc1ccccc1 + [H] (hydrogen atom), 94.0
N-H: C[N]C(=O)OCCc1ccccc1 + [H] (hydrogen atom), 107.3
C-H: CNC(=O)O[CH]Cc1ccccc1 + [H] (hydrogen atom), 98.6
C-H: CNC(=O)OC[CH]c1ccccc1 + [H] (hydrogen atom), 90.1
C-H: CNC(=O)OCCc1[c]cccc1 + [H] (hydrogen atom), 112.5
C-H: CNC(=O)OCCc1c[c]ccc1 + [H] (hydrogen atom), 112.5
C-H: CNC(=O)OCCc1cc[c]cc1 + [H] (hydrogen atom), 112.8

### O=C(O)CC=CC(=O)CC(F)(F)F

C-O: O=[C]CC=CC(=O)CC(F)(F)F + [OH] (hydroxyl radical), 109.7
C-C: O=[C]O + [CH2]C=CC(=O)CC(F)(F)F, 74.1
C-C: [CH2]C(=O)O + [CH]=CC(=O)CC(F)(F)F, 97.2
C-C: [CH]=CCC(=O)O + O=[C]CC(F)(F)F, 97.1
C-C: O=[C]C=CCC(=O)O + [CH2]C(F)(F)F, 83.3
C-C: [CH2]C(=O)C=CCC(=O)O + F[C](F)F, 91.7
C-F: O=C(O)CC=CC(=O)C[C](F)F + [F] (fluorine atom), 127.0
O-H: [O]C(=O)CC=CC(=O)CC(F)(F)F + [H] (hydrogen atom), 111.0
C-H: O=C(O)[CH]C=CC(=O)CC(F)(F)F + [H] (hydrogen atom), 81.4
C-H: O=C(O)C[C]=CC(=O)CC(F)(F)F + [H] (hydrogen atom), 109.3
C-H: O=C(O)CC=[C]C(=O)CC(F)(F)F + [H] (hydrogen atom), 109.5
C-H: O=C([CH]C(F)(F)F)C=CCC(=O)O + [H] (hydrogen atom), 98.8